Heart of single atoms of C, C20, calculated:

Start (Å):
C -0.03 1.51 0.08
C 0.73 2.74 -0.07
C 1.74 3.56 0.14
C 3.14 3.42 0.06
C 4.29 2.48 0.02
C 4.59 1.09 0.04
C 4.17 -0.29 0.01
C 3.40 -1.31 -0.05
C 2.36 -2.34 0.04
C 1.31 -3.22 0.09
C 0.28 -4.42 -0.07
C -1.24 -3.18 -0.03
C -2.40 -2.23 -0.01
C -3.38 -1.35 0.02
C -4.21 -0.15 -0.14
C -4.63 1.03 -0.06
C -4.33 2.43 -0.02
C -3.15 3.31 0.01
C -1.96 3.53 0.05
C -0.61 2.81 -0.02

Relaxed: C20
Energy released: 1647 kJ/mol, ±2%

Relaxed positions (Å):
C -0.12 4.13 1.88
C 1.10 4.00 1.84
C 2.33 3.48 1.60
C 3.23 2.73 1.23
C 3.89 1.67 0.71
C 4.13 0.60 0.16
C 3.96 -0.60 -0.45
C 3.45 -1.58 -0.96
C 2.52 -2.45 -1.43
C 1.45 -2.97 -1.72
C 0.12 -3.19 -1.87
C -1.09 -3.05 -1.82
C -2.32 -2.54 -1.59
C -3.22 -1.79 -1.23
C -3.88 -0.73 -0.70
C -4.12 0.34 -0.16
C -3.95 1.54 0.45
C -3.44 2.52 0.97
C -2.52 3.40 1.44
C -1.45 3.92 1.73